Electron affinities of radicals (computed, isolated molecules, 298.15 K, machine-learned potential, ±3 kJ/mol)

radical: anion | electron affinity (kJ/mol)
- O=C([CH][SiH3])C=Cc1ccc(C(F)(F)F)cc1: O=C(C=Cc1ccc(C(F)(F)F)cc1)[CH-][SiH3] | 273.5